Tautomers (computed, gas phase, 298.15 K, ±1.8 kJ/mol):

tautomer A: tautomer B; ΔH (A to B) (kJ/mol); ΔG (A to B) (kJ/mol); B at equilibrium (%)
O=[N+]([O-])CC#CCC1CC1: [O-][N+](O)=CC#CCC1CC1; 28; 28; <1
O=[N+]([O-])CC#CCCO: [O-][N+](O)=CC#CCCO; 30; 31; <1